**Reaction thermochemistry (computed, isolated molecules, 298.15 K, ±3 kJ/mol)**

| reaction | heat of reaction (kJ/mol) | Gibbs energy of reaction (kJ/mol) |
| --- | --- | --- |
| C#CC(N)C(=O)OCC + ClCl = C#CC(N)C(=O)OC(C)Cl + Cl | -122.0 | -118.2 |
| O=C1OCC(c2ccc(Cl)cc2)C1C(F)F + ClCl = O=C1OCC(c2ccc(Cl)cc2)C1C(F)(F)Cl + Cl | -115.2 | -110.3 |
| CC(=O)c1nc(N(C)C)cs1 + ClCl = CC(=O)c1nc(N(C)C)c(Cl)s1 + Cl | -93.1 | -91.1 |
| C=CSC(C)C=C + C = C=C + C=CSC(C)C | 22.6 | 19.1 |
| CCC1CN(CN)CCO1 + ClCl = CCC1(Cl)CN(CN)CCO1 + Cl | -140.5 | -136.4 |
| CC(C)(C)C1CCN(CN)CC1 + ClCl = CC(C)(C)C1(Cl)CCN(CN)CC1 + Cl | -133.0 | -128.0 |
| CC(C)(CS(C)(=O)=O)S(C)(=O)=O + ClCl = CC(C)(CS(=O)(=O)CCl)S(C)(=O)=O + Cl | -93.1 | -86.7 |
| C=C(C)CC(OC)OC + O = COC(CC(C)(C)O)OC | -59.7 | -9.7 |